Enthalpies of homolysis (computed, isolated molecules, 298.15 K, some bonds left out, ±1.9 kJ/mol)

Nc1cnsc1NC(=O)C#Cc1nccc(C(N)C=NO)n1

bond: radicals formed | enthalpy of homolysis (kJ/mol)
C-N: [NH2] + NC(C=NO)c1ccnc(C#CC(=O)Nc2[c]cns2)n1 | 442
C-N: Nc1[c]snc1 + [NH]C(=O)C#Cc1nccc(C(N)C=NO)n1 | 489
C-N: [NH]c1sncc1N + NC(C=NO)c1ccnc(C#C[C]=O)n1 | 294
C-C: Nc1cnsc1N[C]=O + [C]#Cc1nccc(C(N)C=NO)n1 | 510
C-C: [C]#CC(=O)Nc1sncc1N + NC(C=NO)c1ccn[c]n1 | 560
C-C: Nc1cnsc1NC(=O)C#Cc1n[c]ccn1 + N[CH]C=NO | 329
C-N: Nc1cnsc1NC(=O)C#Cc1nccc([CH]C=NO)n1 + [NH2] | 273
C-C: N[CH]c1ccnc(C#CC(=O)Nc2sncc2N)n1 + [CH]=NO | 297
N-O: [N]=CC(N)c1ccnc(C#CC(=O)Nc2sncc2N)n1 + [OH] | 257
N-H: [NH]c1cnsc1NC(=O)C#Cc1nccc(C(N)C=NO)n1 + [H] | 352
C-H: Nc1[c]nsc1NC(=O)C#Cc1nccc(C(N)C=NO)n1 + [H] | 460
N-H: Nc1cnsc1[N]C(=O)C#Cc1nccc(C(N)C=NO)n1 + [H] | 344
C-H: Nc1cnsc1NC(=O)C#Cc1n[c]cc(C(N)C=NO)n1 + [H] | 450
C-H: Nc1cnsc1NC(=O)C#Cc1nc[c]c(C(N)C=NO)n1 + [H] | 482
C-H: N[C](C=NO)c1ccnc(C#CC(=O)Nc2sncc2N)n1 + [H] | 273
N-H: [NH]C(C=NO)c1ccnc(C#CC(=O)Nc2sncc2N)n1 + [H] | 429
C-H: Nc1cnsc1NC(=O)C#Cc1nccc(C(N)[C]=NO)n1 + [H] | 444
O-H: Nc1cnsc1NC(=O)C#Cc1nccc(C(N)C=N[O])n1 + [H] | 353

Nc1cnsn1

C-N: [NH2] + [c]1cnsn1 | 450
N-H: [NH]c1cnsn1 + [H] | 390
C-H: Nc1[c]nsn1 + [H] | 471

Nc1coc(CCO)n1

C-N: [NH2] + OCCc1n[c]co1 | 461
C-C: Nc1co[c]n1 + [CH2]CO | 484
C-C: [CH2]c1nc(N)co1 + [CH2]O | 316
C-O: [CH2]Cc1nc(N)co1 + [OH] | 411
N-H: [NH]c1coc(CCO)n1 + [H] | 364
C-H: Nc1[c]oc(CCO)n1 + [H] | 487
C-H: Nc1coc([CH]CO)n1 + [H] | 368
C-H: Nc1coc(C[CH]O)n1 + [H] | 397
O-H: Nc1coc(CC[O])n1 + [H] | 453

Nc1conn1

C-N: [NH2] + [c]1conn1 | 466
N-H: [NH]c1conn1 + [H] | 369

Nc1csnn1

C-N: [NH2] + [c]1csnn1 | 455
N-H: [NH]c1csnn1 + [H] | 382
C-H: Nc1[c]snn1 + [H] | 499

Nc1n[nH]c(CC(O)CO)n1

C-N: [NH2] + OCC(O)Cc1n[c]n[nH]1 | 478
C-C: Nc1n[c][nH]n1 + [CH2]C(O)CO | 483
C-C: [CH2]c1nc(N)n[nH]1 + O[CH]CO | 332
C-O: Nc1n[nH]c(C[CH]CO)n1 + [OH] | 411
C-C: Nc1n[nH]c(C[CH]O)n1 + [CH2]O | 358
C-O: [CH2]C(O)Cc1nc(N)n[nH]1 + [OH] | 407
N-H: [NH]c1n[nH]c(CC(O)CO)n1 + [H] | 399
N-H: NC1=N[N]C(CC(O)CO)=N1 + [H] | 386
C-H: Nc1n[nH]c([CH]C(O)CO)n1 + [H] | 387
C-H: Nc1n[nH]c(C[C](O)CO)n1 + [H] | 396
O-H: Nc1n[nH]c(CC([O])CO)n1 + [H] | 447
C-H: Nc1n[nH]c(CC(O)[CH]O)n1 + [H] | 399
O-H: Nc1n[nH]c(CC(O)C[O])n1 + [H] | 447

Nc1n[nH]nc1N

C-N: [NH2] + Nc1[c]n[nH]n1 | 465
N-H: [NH]c1n[nH]nc1N + [H] | 358
N-H: NC1=N[N]N=C1N + [H] | 371

Nc1nc(F)sc1CN(Cc1ccccc1)C(=O)O

C-N: [NH2] + O=C(O)N(Cc1ccccc1)Cc1[c]nc(F)s1 | 462
C-F: Nc1n[c]sc1CN(Cc1ccccc1)C(=O)O + [F] | 516
C-C: Nc1[c]sc(F)n1 + [CH2]N(Cc1ccccc1)C(=O)O | 428
C-N: [CH2]c1sc(F)nc1N + O=C(O)[N]Cc1ccccc1 | 340
C-N: Nc1nc(F)sc1C[N]C(=O)O + [CH2]c1ccccc1 | 337
C-C: [CH2]N(Cc1sc(F)nc1N)C(=O)O + [c]1ccccc1 | 408
C-N: Nc1nc(F)sc1C[N]Cc1ccccc1 + O=[C]O | 423
C-O: Nc1nc(F)sc1CN([C]=O)Cc1ccccc1 + [OH] | 455
N-H: [NH]c1nc(F)sc1CN(Cc1ccccc1)C(=O)O + [H] | 372
C-H: Nc1nc(F)sc1[CH]N(Cc1ccccc1)C(=O)O + [H] | 364
C-H: Nc1nc(F)sc1CN([CH]c1ccccc1)C(=O)O + [H] | 364
C-H: Nc1nc(F)sc1CN(Cc1[c]cccc1)C(=O)O + [H] | 474
C-H: Nc1nc(F)sc1CN(Cc1c[c]ccc1)C(=O)O + [H] | 472
C-H: Nc1nc(F)sc1CN(Cc1cc[c]cc1)C(=O)O + [H] | 473
O-H: Nc1nc(F)sc1CN(Cc1ccccc1)C([O])=O + [H] | 459